**Geometry and vibrations (calculated, gas phase, Å, at the energy minimum)**

CC(=O)Nc1cc(C#N)ccn1, C8H7N3O:

19
CC(=O)Nc1cc(C#N)ccn1 C8H7N3O
H 1.006 -2.054 3.391
C -1.442 0.913 -2.375
C 1.188 -0.990 3.252
H 1.399 -0.312 -0.953
H 2.186 -0.766 3.616
N 1.328 0.320 -4.424
C 0.392 0.053 -1.057
H -0.802 -0.051 2.021
C -0.453 0.154 0.051
C -2.182 0.965 -1.206
C 1.139 -0.684 1.777
O 2.082 -0.879 1.039
C 0.685 0.372 -3.463
N -0.071 -0.193 1.344
C -0.131 0.446 -2.283
H 0.451 -0.431 3.825
H -1.860 1.222 -3.320
N -1.709 0.597 -0.015
H -3.205 1.317 -1.219

Frequencies (harmonic, cm-1): 19, 55, 75, 106, 146, 200, 239, 336, 356, 383, 456, 483, 548, 568, 572, 645, 656, 698, 756, 761, 850, 929, 951, 981, 989, 1010, 1033, 1059, 1128, 1170, 1239, 1282, 1302, 1314, 1407, 1456, 1474, 1489, 1499, 1561, 1606, 1650, 1769, 2288, 3059, 3136, 3166, 3190, 3227, 3259, 3626
Zero-point energy: 371.8 kJ/mol
Entropy at 298.15 K (vibrations below 60 cm^-1 counted as 60): 435.9 J/(mol K)
Rotational constants (GHz): 1.749, 0.585, 0.439

C/N=C/C(N)=O, C3H6N2O:

12
C/N=C/C(N)=O C3H6N2O
N 0.242 -0.294 -0.662
C 1.274 -0.095 -1.661
H -1.597 -1.227 0.405
H -2.407 -0.799 1.898
C -0.802 0.353 1.411
C 0.233 0.488 0.334
H 0.948 1.299 0.489
H 0.798 0.086 -2.623
N -1.678 -0.655 1.226
H 1.944 0.736 -1.424
H 1.853 -1.012 -1.751
O -0.807 1.119 2.358

Frequencies (harmonic, cm-1): 92, 194, 204, 208, 287, 398, 503, 588, 613, 717, 944, 966, 1040, 1101, 1142, 1165, 1336, 1409, 1444, 1490, 1506, 1604, 1705, 1772, 3015, 3074, 3106, 3124, 3600, 3749
Zero-point energy: 251.8 kJ/mol
Entropy at 298.15 K (vibrations below 60 cm^-1 counted as 60): 337.8 J/(mol K)
Rotational constants (GHz): 9.649, 2.084, 1.732